# Computed interaction energies (gas phase, molecules kept rigid in the shapes that they have in contact, zero with the same shapes far apart, ±0.4 kJ/mol)

## CC#CC(F)F and NC=O (formamide), C···H

{"distance_angstrom": 2.08, "interaction_energy_kj_per_mol": -15}
{"distance_angstrom": 2.28, "interaction_energy_kj_per_mol": -26}
{"distance_angstrom": 2.48, "interaction_energy_kj_per_mol": -29}
{"distance_angstrom": 2.68, "interaction_energy_kj_per_mol": -27}
{"distance_angstrom": 2.88, "interaction_energy_kj_per_mol": -24}
{"distance_angstrom": 3.18, "interaction_energy_kj_per_mol": -19}
{"distance_angstrom": 3.48, "interaction_energy_kj_per_mol": -15}
{"distance_angstrom": 3.98, "interaction_energy_kj_per_mol": -10}
{"distance_angstrom": 4.48, "interaction_energy_kj_per_mol": -7}
{"distance_angstrom": 5.48, "interaction_energy_kj_per_mol": -4}
{"distance_angstrom": 6.48, "interaction_energy_kj_per_mol": -2}
{"distance_angstrom": 8.48, "interaction_energy_kj_per_mol": -1}

## C[SiH2]C(C)(C)C and OC=O, C···H

{"distance_angstrom": 2.05, "interaction_energy_kj_per_mol": -5}
{"distance_angstrom": 2.25, "interaction_energy_kj_per_mol": -12}
{"distance_angstrom": 2.45, "interaction_energy_kj_per_mol": -14}
{"distance_angstrom": 2.65, "interaction_energy_kj_per_mol": -13}
{"distance_angstrom": 2.85, "interaction_energy_kj_per_mol": -11}
{"distance_angstrom": 3.15, "interaction_energy_kj_per_mol": -8}
{"distance_angstrom": 3.45, "interaction_energy_kj_per_mol": -6}
{"distance_angstrom": 3.95, "interaction_energy_kj_per_mol": -3}
{"distance_angstrom": 4.45, "interaction_energy_kj_per_mol": -2}
{"distance_angstrom": 5.45, "interaction_energy_kj_per_mol": -1}
{"distance_angstrom": 6.45, "interaction_energy_kj_per_mol": 0}
{"distance_angstrom": 8.45, "interaction_energy_kj_per_mol": 0}

## O[C@@H]1O[C@@H]1Cl and C1CO1 (ethylene oxide), H···O

{"distance_angstrom": 1.42, "interaction_energy_kj_per_mol": -4}
{"distance_angstrom": 1.62, "interaction_energy_kj_per_mol": -26}
{"distance_angstrom": 1.82, "interaction_energy_kj_per_mol": -31}
{"distance_angstrom": 2.02, "interaction_energy_kj_per_mol": -29}
{"distance_angstrom": 2.22, "interaction_energy_kj_per_mol": -24}
{"distance_angstrom": 2.52, "interaction_energy_kj_per_mol": -17}
{"distance_angstrom": 2.82, "interaction_energy_kj_per_mol": -12}
{"distance_angstrom": 3.32, "interaction_energy_kj_per_mol": -6}
{"distance_angstrom": 3.82, "interaction_energy_kj_per_mol": -4}
{"distance_angstrom": 4.82, "interaction_energy_kj_per_mol": -1}
{"distance_angstrom": 5.82, "interaction_energy_kj_per_mol": 0}
{"distance_angstrom": 7.82, "interaction_energy_kj_per_mol": 0}

## C=CC/N=N/C and C#C (acetylene), N···H

{"distance_angstrom": 1.96, "interaction_energy_kj_per_mol": -7}
{"distance_angstrom": 2.16, "interaction_energy_kj_per_mol": -13}
{"distance_angstrom": 2.36, "interaction_energy_kj_per_mol": -14}
{"distance_angstrom": 2.56, "interaction_energy_kj_per_mol": -13}
{"distance_angstrom": 2.76, "interaction_energy_kj_per_mol": -12}
{"distance_angstrom": 3.06, "interaction_energy_kj_per_mol": -9}
{"distance_angstrom": 3.36, "interaction_energy_kj_per_mol": -7}
{"distance_angstrom": 3.86, "interaction_energy_kj_per_mol": -4}
{"distance_angstrom": 4.36, "interaction_energy_kj_per_mol": -3}
{"distance_angstrom": 5.36, "interaction_energy_kj_per_mol": -1}
{"distance_angstrom": 6.36, "interaction_energy_kj_per_mol": -1}
{"distance_angstrom": 8.36, "interaction_energy_kj_per_mol": 0}

## CCC(O)O and COC (dimethyl ether), H···O

{"distance_angstrom": 1.46, "interaction_energy_kj_per_mol": -9}
{"distance_angstrom": 1.66, "interaction_energy_kj_per_mol": -29}
{"distance_angstrom": 1.86, "interaction_energy_kj_per_mol": -33}
{"distance_angstrom": 2.06, "interaction_energy_kj_per_mol": -31}
{"distance_angstrom": 2.26, "interaction_energy_kj_per_mol": -26}
{"distance_angstrom": 2.56, "interaction_energy_kj_per_mol": -20}
{"distance_angstrom": 2.86, "interaction_energy_kj_per_mol": -14}
{"distance_angstrom": 3.36, "interaction_energy_kj_per_mol": -8}
{"distance_angstrom": 3.86, "interaction_energy_kj_per_mol": -5}
{"distance_angstrom": 4.86, "interaction_energy_kj_per_mol": -2}
{"distance_angstrom": 5.86, "interaction_energy_kj_per_mol": -1}
{"distance_angstrom": 7.86, "interaction_energy_kj_per_mol": 0}

## C/C=C/Br and Cc1ccccc1 (toluene), Br···C

{"distance_angstrom": 3.34, "interaction_energy_kj_per_mol": -11}
{"distance_angstrom": 3.54, "interaction_energy_kj_per_mol": -19}
{"distance_angstrom": 3.74, "interaction_energy_kj_per_mol": -20}
{"distance_angstrom": 3.94, "interaction_energy_kj_per_mol": -19}
{"distance_angstrom": 4.14, "interaction_energy_kj_per_mol": -17}
{"distance_angstrom": 4.44, "interaction_energy_kj_per_mol": -13}
{"distance_angstrom": 4.74, "interaction_energy_kj_per_mol": -10}
{"distance_angstrom": 5.24, "interaction_energy_kj_per_mol": -6}
{"distance_angstrom": 5.74, "interaction_energy_kj_per_mol": -4}
{"distance_angstrom": 6.74, "interaction_energy_kj_per_mol": -2}
{"distance_angstrom": 7.74, "interaction_energy_kj_per_mol": -1}
{"distance_angstrom": 9.74, "interaction_energy_kj_per_mol": 0}